Interaction energies (calculated, isolated molecules, molecules kept rigid in the shapes that they have in contact, zero with the same shapes far apart, from a machine-learned potential, ±0.4 kJ/mol)

**C=CCC(=O)S and C1CCOC1 (tetrahydrofuran), S···C**

distance (Å): interaction energy (kJ/mol)
3.55: -10
3.75: -21
3.95: -24
4.15: -23
4.35: -20
4.65: -15
4.95: -11
5.45: -7
5.95: -4
6.95: -2
7.95: -1
9.95: 0

**CCO (ethanol) and Nc1ccccc1 (aniline), H···N**

1.65: -11
1.85: -27
2.05: -30
2.25: -28
2.45: -25
2.75: -19
3.05: -14
3.55: -8
4.05: -5
5.05: -2
6.05: -1
8.05: -1

**Cc1ccccc1 (toluene) and CS(C)(=O)=O (dimethyl sulfone), C···S**

3.52: -14
3.72: -24
3.92: -26
4.12: -25
4.32: -22
4.62: -17
4.92: -13
5.42: -8
5.92: -5
6.92: -3
7.92: -1
9.92: -1

**CC(=O)N(C)C and Clc1ccccc1 (chlorobenzene), C···Cl**

3.25: -14
3.45: -24
3.65: -26
3.85: -25
4.05: -22
4.35: -17
4.65: -13
5.15: -8
5.65: -5
6.65: -2
7.65: -1
9.65: 0

**O=C(S)CS and ClC(Cl)Cl (chloroform), S···Cl**

3.55: -10
3.75: -22
3.95: -25
4.15: -23
4.35: -20
4.65: -15
4.95: -11
5.45: -7
5.95: -4
6.95: -2
7.95: -1
9.95: 0

**[F-] (fluoride) and N#N (nitrogen), F···N**

2.42: -10
2.62: -16
2.82: -18
3.02: -17
3.22: -15
3.52: -12
3.82: -10
4.32: -7
4.82: -5
5.82: -2
6.82: -1
8.82: 0